## Bond strengths, calculated (isolated molecules, 298.15 K, ±2 kJ/mol)

### C#Cc1cccc(O)n1

bond: radicals formed; bond dissociation enthalpy (kJ/mol)
- C-C: [C]#C + Oc1ccc[c]n1; 562.0
- C-O: C#Cc1ccc[c]n1 + hydroxyl radical ([OH]); 481.7
- C-H: [C]#Cc1cccc(O)n1 + hydrogen atom ([H]); 552.6
- C-H: C#Cc1[c]ccc(O)n1 + hydrogen atom ([H]); 483.1
- C-H: C#Cc1c[c]cc(O)n1 + hydrogen atom ([H]); 472.2
- C-H: C#Cc1cc[c]c(O)n1 + hydrogen atom ([H]); 481.9
- O-H: C#Cc1cccc([O])n1 + hydrogen atom ([H]); 409.5

### C#Cc1cccc(S)n1

- C-C: [C]#C + Sc1ccc[c]n1; 558.9
- C-S: C#Cc1ccc[c]n1 + sulfanyl radical ([SH]); 355.5
- C-H: [C]#Cc1cccc(S)n1 + hydrogen atom ([H]); 554.0
- C-H: C#Cc1[c]ccc(S)n1 + hydrogen atom ([H]); 480.4
- C-H: C#Cc1c[c]cc(S)n1 + hydrogen atom ([H]); 470.9
- C-H: C#Cc1cc[c]c(S)n1 + hydrogen atom ([H]); 476.7
- S-H: C#Cc1cccc([S])n1 + hydrogen atom ([H]); 362.8

### C=Cc1cccc(N)n1

- C-C: vinyl radical ([CH]=C) + Nc1ccc[c]n1; 471.9
- C-N: C=Cc1ccc[c]n1 + amino radical ([NH2]); 437.9
- C-H: [CH]=Cc1cccc(N)n1 + hydrogen atom ([H]); 467.4
- C-H: C=[C]c1cccc(N)n1 + hydrogen atom ([H]); 443.3
- C-H: C=Cc1[c]ccc(N)n1 + hydrogen atom ([H]); 478.4
- C-H: C=Cc1c[c]cc(N)n1 + hydrogen atom ([H]); 469.0
- C-H: C=Cc1cc[c]c(N)n1 + hydrogen atom ([H]); 473.9
- N-H: C=Cc1cccc([NH])n1 + hydrogen atom ([H]); 398.9